Reaction enthalpies from bond strengths (calculated, gas phase, 298.15 K, bond dissociation enthalpies in kJ/mol, ±2 kJ/mol)

COC1(F)CCNCC1 + hydrogen chloride (Cl) -> COC1(F)CCNCC1Cl + hydrogen ([H][H]); broken C-H in COC1(F)CCNCC1 430, Cl-H in hydrogen chloride (Cl) 431; formed C-Cl in COC1(F)CCNCC1Cl 365, H-H in hydrogen ([H][H]) 435; ΔH 861 - 800 = 61 kJ/mol